## Calculated enthalpies of homolysis of C#CCC=CC(C)(C)C (isolated molecules, 298.15 K, from a machine-learned potential, ±0.02 eV)

bond: radicals formed, enthalpy of homolysis (eV)
- C-H: [C]#CCC=CC(C)(C)C + [H], 5.780
- C-C: [C]#C + [CH2]C=CC(C)(C)C, 4.796
- C-H: C#CC[C]=CC(C)(C)C + [H], 4.734
- C-H: C#CCC=[C]C(C)(C)C + [H], 4.718
- C-H: C#CCC=CC([CH2])(C)C + [H], 4.440
- C-C: [CH]=CCC#C + C[C](C)C, 4.289
- C-C: C#C[CH2] + [CH]=CC(C)(C)C, 3.869
- C-H: C#C[CH]C=CC(C)(C)C + [H], 3.405
- C-C: C#CCC=C[C](C)C + [CH3], 3.192